Heats of reaction, calculated (isolated molecules, 298.15 K, ±3 kJ/mol):

| reaction | type | reaction enthalpy (kJ/mol) | Gibbs energy of reaction (kJ/mol) |
| --- | --- | --- | --- |
| CC(C)CNC(=O)CCO + C ⇌ CC + CCCNC(=O)CCO | exchange of groups with methane | 19.6 | 14.6 |
| CC(C)CNC(=O)CCO + O ⇌ CC(C)CN + O=C(O)CCO | hydrolysis of the C(=O)-N bond | 32.1 | 26.2 |
| CC(C)CNC(=O)CCO + C ⇌ CC(=O)NCC(C)C + CCO | exchange of groups with methane | 23.1 | 8.9 |
| CC(C)CNC(=O)CCO ⇌ CC(C)CNC(=O)CC=O + [H][H] | loss of hydrogen from the alcohol | 81.2 | 43.5 |
| CC(C)CNC(=O)CN + ClCl ⇌ CC(C)C(Cl)NC(=O)CN + Cl | chlorination of a saturated carbon | -132.9 | -129.1 |
| CC(C)CNC(=O)CN + C ⇌ CC(C)C + CNC(=O)CN | exchange of groups with methane | 21.0 | 12.5 |
| CC(C)CNC(=O)CN + ClCl ⇌ CC(C)CNC(=O)C(N)Cl + Cl | chlorination of a saturated carbon | -134.3 | -130.5 |
| CC(C)CNC(=O)CN + O ⇌ CC(C)CN + NCC(=O)O | hydrolysis of the C(=O)-N bond | 35.6 | 28.4 |
| CC(C)CNC(=O)CO + ClCl ⇌ CC(CCl)CNC(=O)CO + Cl | chlorination of a saturated carbon | -119.6 | -116.0 |
| CC(C)CNC(=O)CO + C ⇌ CCC + CCNC(=O)CO | exchange of groups with methane | 20.3 | 12.4 |
| CC(C)CNC(=O)CO + O ⇌ CC(C)CN + O=C(O)CO | hydrolysis of the C(=O)-N bond | 34.2 | 29.7 |
| CC(C)CNC(=O)CO + ClCl ⇌ CC(C)CNC(=O)C(O)Cl + Cl | chlorination of a saturated carbon | -136.5 | -129.8 |
| CC(C)CNC(=O)COS(=O)(=O)O + O ⇌ CC(C)CNC(=O)CO + O=S(=O)(O)O | hydrolysis of the sulfonate or sulfate | 31.2 | 17.4 |
| CC(C)CNC(=O)COS(=O)(=O)O + ClCl ⇌ CC(C)CNC(=O)C(Cl)OS(=O)(=O)O + Cl | chlorination of a saturated carbon | -112.4 | -109.2 |
| CC(C)CNC(=O)COS(=O)(=O)O + ClCl ⇌ CC(CCl)CNC(=O)COS(=O)(=O)O + Cl | chlorination of a saturated carbon | -111.2 | -108.3 |
| CC(C)CNC(=O)COS(=O)(=O)O + O ⇌ CC(C)CN + O=C(O)COS(=O)(=O)O | hydrolysis of the C(=O)-N bond | 45.9 | 37.2 |
| CC(C)CNC(=O)COS(C)(=O)=O + ClCl ⇌ CC(C)(Cl)CNC(=O)COS(C)(=O)=O + Cl | chlorination of a saturated carbon | -142.0 | -134.6 |
| CC(C)CNC(=O)COS(C)(=O)=O + C ⇌ CCC + CCNC(=O)COS(C)(=O)=O | exchange of groups with methane | 20.0 | 11.4 |
| CC(C)CNC(=O)COS(C)(=O)=O + ClCl ⇌ CC(C)CNC(=O)C(Cl)OS(C)(=O)=O + Cl | chlorination of a saturated carbon | -111.5 | -108.3 |
| CC(C)CNC(=O)COS(C)(=O)=O + O ⇌ CC(C)CN + CS(=O)(=O)OCC(=O)O | hydrolysis of the C(=O)-N bond | 40.6 | 33.7 |
| CC(C)CNC(=O)CS + C ⇌ CC + CCCNC(=O)CS | exchange of groups with methane | 20.0 | 14.7 |
| CC(C)CNC(=O)CS + ClCl ⇌ CC(C)(Cl)CNC(=O)CS + Cl | chlorination of a saturated carbon | -144.6 | -139.4 |
| CC(C)CNC(=O)CS + C ⇌ CC(C)CNC=O + CCS | exchange of groups with methane | 37.4 | 27.7 |
| CC(C)CNC(=O)CS + O ⇌ CC(C)CN + O=C(O)CS | hydrolysis of the C(=O)-N bond | 41.2 | 33.9 |